Bond strengths (computed, isolated molecules, 298.15 K, machine-learned potential, ±0.02 eV)

**COCCc1cccc(F)c1**

bond: radicals formed; bond dissociation enthalpy (eV)
C-F: COCCc1c[c]ccc1 + [F] (fluorine atom); 5.487
C-H: COCCc1cc[c]c(F)c1 + [H] (hydrogen atom); 5.006
C-H: COCCc1[c]c(F)ccc1 + [H] (hydrogen atom); 4.988
C-H: COCCc1[c]ccc(F)c1 + [H] (hydrogen atom); 4.918
C-H: COCCc1c[c]cc(F)c1 + [H] (hydrogen atom); 4.896
C-C: [CH2]COC + Fc1c[c]ccc1; 4.506
C-H: [CH2]OCCc1cccc(F)c1 + [H] (hydrogen atom); 4.180
C-H: CO[CH]Cc1cccc(F)c1 + [H] (hydrogen atom); 4.126
C-H: COC[CH]c1cccc(F)c1 + [H] (hydrogen atom); 3.887
C-O: C[O] (methoxy radical) + [CH2]Cc1cccc(F)c1; 3.747
C-O: [CH3] (methyl radical) + [O]CCc1cccc(F)c1; 3.636
C-C: [CH2]OC + [CH2]c1cccc(F)c1; 3.243

**CS(=O)(=O)c1c[nH]c(CN)n1**

C-H: CS(=O)(=O)c1[c][nH]c(CN)n1 + [H] (hydrogen atom); 5.317
C-C: CS(=O)(=O)c1c[nH][c]n1 + [CH2]N; 4.572
C-H: [CH2]S(=O)(=O)c1c[nH]c(CN)n1 + [H] (hydrogen atom); 4.536
N-H: CS(=O)(=O)c1c[nH]c(C[NH])n1 + [H] (hydrogen atom); 4.345
N-H: CS(=O)(=O)C1=C[N]C(CN)=N1 + [H] (hydrogen atom); 4.315
C-S: C[S](=O)=O + NCc1n[c]c[nH]1; 3.819
C-H: CS(=O)(=O)c1c[nH]c([CH]N)n1 + [H] (hydrogen atom); 3.686
C-N: [CH2]c1nc(S(C)(=O)=O)c[nH]1 + [NH2] (amino radical); 3.322
C-S: [CH3] (methyl radical) + NCc1nc([S](=O)=O)c[nH]1; 3.175

**O=C(CC(F)(F)F)c1cccc(C(F)(F)F)c1**

C-F: O=C(C[C](F)F)c1cccc(C(F)(F)F)c1 + [F] (fluorine atom); 5.479
C-F: O=C(CC(F)(F)F)c1cccc([C](F)F)c1 + [F] (fluorine atom); 5.157
C-H: O=C(CC(F)(F)F)c1cc[c]c(C(F)(F)F)c1 + [H] (hydrogen atom); 4.973
C-H: O=C(CC(F)(F)F)c1c[c]cc(C(F)(F)F)c1 + [H] (hydrogen atom); 4.935
C-H: O=C(CC(F)(F)F)c1[c]c(C(F)(F)F)ccc1 + [H] (hydrogen atom); 4.903
C-H: O=C(CC(F)(F)F)c1[c]ccc(C(F)(F)F)c1 + [H] (hydrogen atom); 4.882
C-C: O=C(CC(F)(F)F)c1c[c]ccc1 + F[C](F)F; 4.757
C-H: O=C([CH]C(F)(F)F)c1cccc(C(F)(F)F)c1 + [H] (hydrogen atom); 4.271
C-C: O=[C]CC(F)(F)F + FC(F)(F)c1c[c]ccc1; 4.236
C-C: [CH2]C(=O)c1cccc(C(F)(F)F)c1 + F[C](F)F; 3.951
C-C: O=[C]c1cccc(C(F)(F)F)c1 + [CH2]C(F)(F)F; 3.620

**C=CCC(=O)C=CCSC**

C-H: [CH]=CCC(=O)C=CCSC + [H] (hydrogen atom); 4.844
C-H: C=CCC(=O)[C]=CCSC + [H] (hydrogen atom); 4.737
C-H: C=[C]CC(=O)C=CCSC + [H] (hydrogen atom); 4.715
C-H: C=CCC(=O)C=[C]CSC + [H] (hydrogen atom); 4.714
C-C: C=CC[C]=O + [CH]=CCSC; 4.194
C-C: [CH]=C (vinyl radical) + [CH2]C(=O)C=CCSC; 4.106
C-H: [CH2]SCC=CC(=O)CC=C + [H] (hydrogen atom); 4.103
C-C: [CH]=CC(=O)CC=C + [CH2]SC; 4.098
C-H: C=C[CH]C(=O)C=CCSC + [H] (hydrogen atom); 3.505
C-H: C=CCC(=O)C=C[CH]SC + [H] (hydrogen atom); 3.425
C-S: C=CCC(=O)C=CC[S] + [CH3] (methyl radical); 3.271
C-C: [CH2]C=C (allyl radical) + CSCC=C[C]=O; 2.971
C-S: [CH2]C=CC(=O)CC=C + C[S]; 2.451